Computed bonds broken and formed (isolated molecules, 298.15 K, bond dissociation enthalpies in kcal/mol, machine-learned potential, ±0.6 kcal/mol)

CSc1ccc2ccc([N+](=O)[O-])cc2n1 + hydrogen bromide, Br -> O=[N+]([O-])c1ccc2ccc(Br)nc2c1 + methanethiol, CS
Broken: C-S in CSc1ccc2ccc([N+](=O)[O-])cc2n1 85.6, Br-H in hydrogen bromide, Br 87.2
Formed: C-Br in O=[N+]([O-])c1ccc2ccc(Br)nc2c1 77.0, S-H in methanethiol, CS 86.1
ΔH = 172.8 - 163.1 = 9.7 kcal/mol

COCC(N)C(=O)NCCO + hydrogen sulfide, S -> OCCS + COCC(N)C(N)=O
Broken: C-N in COCC(N)C(=O)NCCO 100.2, S-H in hydrogen sulfide, S 90.9
Formed: C-S in OCCS 76.5, N-H in COCC(N)C(N)=O 113.9
ΔH = 191.1 - 190.4 = 0.7 kcal/mol